# Enthalpies of isomers of C5H9FN2O, calculated (gas phase, 298.15 K, machine-learned potential, ±0.19 kcal/mol)

| isomer | ΔH relative to the lowest isomer listed (kcal/mol) |
| --- | --- |
| C/N=C(/F)CNC(C)=O | 4.4 |
| C/N=C(\F)CNC(C)=O | 0.0 |